Geometry (calculated, gas phase, Å, at the energy minimum)

22
C4H8BClFNO4S2
F -0.877 3.130 -1.568
N -0.318 -2.769 -0.104
H 0.740 -0.808 3.084
S -1.815 1.776 0.508
O -0.076 -1.575 -2.227
O 1.806 0.778 1.641
Cl 1.985 1.488 -1.384
H -1.861 -0.574 0.912
O 0.244 -0.853 2.262
H -0.174 0.901 -2.018
H 0.209 3.002 0.092
O 1.855 -1.768 -0.656
S 0.464 -1.590 -0.906
H -0.113 -2.791 0.886
C -1.515 0.037 0.083
H -2.038 -0.236 -0.833
H 2.197 1.228 0.884
C 0.006 -0.041 -0.097
C 0.268 1.130 -1.049
H -1.299 -2.832 -0.328
B 0.755 -0.004 1.324
C -0.442 2.369 -0.506

Structure: NS(=O)(=O)[C@]1(B(O)O)CS[C@H](F)[C@H]1Cl

22
C4H8BClFNO4S2
O 0.445 1.968 -1.742
H -2.196 -0.079 -1.650
S -0.578 1.292 -1.015
O 1.738 0.600 2.188
C -0.433 -2.164 -0.333
B 0.714 1.120 1.457
H -0.647 2.476 1.285
F -1.559 -2.181 -1.138
H 0.131 -1.373 1.539
Cl -2.086 -0.718 1.298
O 0.094 2.238 1.863
C -0.449 -1.017 0.687
S 1.050 -1.936 -1.322
H 1.907 1.124 2.975
H -0.425 -3.125 0.175
H -0.843 -0.190 -2.640
N -1.425 0.417 -2.077
C 0.304 0.227 0.166
O -1.549 2.032 -0.261
C 1.544 -0.383 -0.493
H 2.283 -0.615 0.267
H 1.978 0.287 -1.230

Structure: NS(=O)(=O)[C@]1(B(O)O)CS[C@H](F)[C@@H]1Cl

23
C10H11NO
H 3.656 -2.488 -0.667
C 0.505 0.599 -0.217
C 0.949 -0.724 -0.278
N 2.665 -2.356 -0.784
C 2.690 1.329 -0.937
C -1.906 0.107 0.236
H -4.864 -0.012 2.098
H -1.023 1.986 0.444
H 2.144 -2.998 -0.210
C 1.392 1.628 -0.540
C -0.864 0.943 0.185
H -3.286 1.561 1.010
C -3.876 -0.343 1.729
H 0.284 -1.531 0.003
H -3.979 0.494 -0.185
H 3.373 2.128 -1.190
C 3.121 0.014 -1.010
C 2.249 -1.027 -0.673
H -1.786 -0.935 -0.032
C -3.274 0.527 0.656
H 4.132 -0.215 -1.321
H 1.061 2.656 -0.484
O -3.364 -1.343 2.168

Structure: Nc1cccc(/C=C/CC=O)c1

16
C5H7N3O
H 1.590 -2.368 -0.126
H 1.986 -2.910 -1.780
C 1.617 -2.089 -1.178
H 0.304 2.603 2.807
H -2.777 1.047 -0.535
N -0.824 0.723 0.247
H 1.200 1.227 1.926
C -1.860 0.484 -0.579
C -0.330 -0.838 -1.034
H 2.250 -1.212 -1.298
N 0.192 -0.141 -0.040
H -1.638 2.274 1.352
C -0.741 1.679 1.264
C 0.323 1.843 2.044
O 0.300 -1.824 -1.659
N -1.591 -0.498 -1.410

Structure: C=Cn1cnc(OC)n1

20
C9H7ClN2O
O -1.433 0.676 2.357
H 0.467 -0.881 3.965
Cl -1.619 3.131 -1.963
C -0.674 1.725 -1.631
H -1.389 1.582 0.392
H -0.313 -2.240 3.148
N -0.011 -0.634 1.146
H 0.562 -1.457 1.209
C 0.130 1.207 -2.633
H -1.272 -1.124 4.145
H 0.172 1.667 -3.607
C -0.754 1.156 -0.365
N 2.413 -0.972 -4.154
C 0.882 0.070 -2.340
C 0.007 0.017 -0.093
C -0.440 -1.204 3.455
H 1.421 -1.406 -0.885
C -0.701 -0.287 2.285
C 1.728 -0.502 -3.347
C 0.826 -0.524 -1.084

Structure: CC(=O)Nc1cc(Cl)cc(C#N)c1